# Calculated reaction enthalpies from bond strengths (gas phase, 298.15 K, bond dissociation enthalpies in kJ/mol, ±1.8 kJ/mol)

O=C(O)c1cncs1 + ClCl → O=C(O)c1cnc(Cl)s1 + Cl: ΔH -111 kJ/mol
  broken: C-H in O=C(O)c1cncs1 468, Cl-Cl in ClCl 242
  formed: C-Cl in O=C(O)c1cnc(Cl)s1 390, H-Cl in Cl 431

CC(=O)C(F)F + S → FC(F)S + CC=O: ΔH 36 kJ/mol
  broken: C-C in CC(=O)C(F)F 345, S-H in S 380
  formed: C-S in FC(F)S 316, C-H in CC=O 373

CSC(C)CN + O → NO + CSC(C)C: ΔH 166 kJ/mol
  broken: N-C in CSC(C)CN 357, O-H in O 496
  formed: N-O in NO 266, C-H in CSC(C)C 421